Bond strengths of COC(=O)CC(N)(C#N)CO, computed (isolated molecules, 298.15 K, ±0.02 eV):

bond	radicals formed	bond dissociation enthalpy (eV)
C-C	COC(=O)C[C](N)CO + [C]#N	4.834
O-H	COC(=O)CC(N)(C#N)C[O] + [H]	4.680
N-H	COC(=O)CC([NH])(C#N)CO + [H]	4.543
C-O	C[O] + N#CC(N)(CO)C[C]=O	4.428
C-H	[CH2]OC(=O)CC(N)(C#N)CO + [H]	4.371
C-H	COC(=O)[CH]C(N)(C#N)CO + [H]	4.366
C-O	[CH2]C(N)(C#N)CC(=O)OC + [OH]	4.249
C-H	COC(=O)CC(N)(C#N)[CH]O + [H]	4.179
C-C	CO[C]=O + [CH2]C(N)(C#N)CO	4.174
C-O	[CH3] + N#CC(N)(CO)CC([O])=O	3.950
C-N	COC(=O)C[C](C#N)CO + [NH2]	3.456
C-C	COC(=O)C[C](N)C#N + [CH2]O	3.138
C-C	[CH2]C(=O)OC + N#C[C](N)CO	3.111